## Conformers, calculated (isolated molecules, atoms numbered as in the SMILES, hydrogens last, ±0.1 kcal/mol)

### N[C@@](O)(CCCO)[N+](=O)[O-]

conformer  shape                                                                                                                                                     energy above the lowest (kcal/mol)
1          H11-N1-C2-O3 42°; N1-C2-O3-H13 -151°; N1-C2-C4-C5 -84°; C2-C4-C5-C6 52°; C4-C5-C6-O7 52°; hydrogen bond O3-H···O9 2.02 Å; hydrogen bond O7-H···N1 2.16 Å  0.00
2          H11-N1-C2-O3 49°; N1-C2-O3-H13 -153°; N1-C2-C4-C5 -64°; C2-C4-C5-C6 -176°; C4-C5-C6-O7 -61°; hydrogen bond O3-H···O9 2.02 Å                               0.24
3          H11-N1-C2-O3 46°; N1-C2-O3-H13 -161°; N1-C2-C4-C5 55°; C2-C4-C5-C6 -179°; C4-C5-C6-O7 -61°; hydrogen bond O3-H···O10 2.11 Å                               0.92
4          H11-N1-C2-O3 177°; N1-C2-O3-H13 -55°; N1-C2-C4-C5 165°; C2-C4-C5-C6 56°; C4-C5-C6-O7 51°; hydrogen bond O7-H···O3 2.17 Å                                  1.62
5          H11-N1-C2-O3 179°; N1-C2-O3-H13 -58°; N1-C2-C4-C5 174°; C2-C4-C5-C6 176°; C4-C5-C6-O7 -61°                                                                1.94

### C1CN[C@@H]2CC[C@@H]2CN1

conformer  shape                    energy above the lowest (kcal/mol)
1          differs in other angles  0.00
2          differs in other angles  0.50
3          differs in other angles  3.05
4          differs in other angles  3.80

### C1CN[C@@H]2CC[C@H]2CN1

conformer  shape                    energy above the lowest (kcal/mol)
1          differs in other angles  0.00
2          differs in other angles  0.74
3          differs in other angles  1.80

### CC(C)COC(=O)c1c([Si](C)(C)CBr)nnc(C(F)F)c1C(F)F

conformer  shape                                                                                         energy above the lowest (kcal/mol)
1          C1-C2-C4-O5 -177°; C2-C4-O5-C6 -180°; C4-O5-C6-O7 4°; O5-C6-C8-C9 -119°; C8-C9-Si10-C11 -95°  0.00
2          C1-C2-C4-O5 61°; C2-C4-O5-C6 175°; C4-O5-C6-O7 -4°; O5-C6-C8-C9 115°; C8-C9-Si10-C11 -37°     0.08
3          C1-C2-C4-O5 -57°; C2-C4-O5-C6 -101°; C4-O5-C6-O7 5°; O5-C6-C8-C9 121°; C8-C9-Si10-C11 92°     1.41
4          C1-C2-C4-O5 -59°; C2-C4-O5-C6 -83°; C4-O5-C6-O7 -4°; O5-C6-C8-C9 69°; C8-C9-Si10-C11 165°     2.01
5          C1-C2-C4-O5 -64°; C2-C4-O5-C6 177°; C4-O5-C6-O7 -6°; O5-C6-C8-C9 110°; C8-C9-Si10-C11 -43°    2.50

### C[Si](C)(C)c1ccnc(Oc2ccnnn2)n1

conformer  shape                                                       energy above the lowest (kcal/mol)
1          C1-Si2-C5-C6 123°; N8-C9-O10-C11 141°; C9-O10-C11-C12 149°  0.00
2          C1-Si2-C5-C6 -7°; N8-C9-O10-C11 119°; C9-O10-C11-C12 165°   0.12
3          C1-Si2-C5-C6 0°; N8-C9-O10-C11 -58°; C9-O10-C11-C12 159°    0.31

### OCc1ncc(N(O)B(O)O)o1

conformer  shape                                                                                                                         energy above the lowest (kcal/mol)
1          H13-O1-C2-C3 65°; O1-C2-C3-N4 -105°; C5-C6-N7-O8 -115°; C6-N7-O8-H17 -91°; C6-N7-B9-O10 22°; hydrogen bond O11-H···O8 2.22 Å  0.00
2          H13-O1-C2-C3 173°; O1-C2-C3-N4 125°; C5-C6-N7-O8 3°; C6-N7-O8-H17 -86°; C6-N7-B9-O10 13°; hydrogen bond O11-H···O8 2.23 Å     1.06
3          H13-O1-C2-C3 -62°; O1-C2-C3-N4 101°; C5-C6-N7-O8 119°; C6-N7-O8-H17 98°; C6-N7-B9-O10 176°                                    4.17
4          H13-O1-C2-C3 -58°; O1-C2-C3-N4 -130°; C5-C6-N7-O8 -114°; C6-N7-O8-H17 98°; C6-N7-B9-O10 -7°                                   4.74
5          H13-O1-C2-C3 -59°; O1-C2-C3-N4 96°; C5-C6-N7-O8 4°; C6-N7-O8-H17 98°; C6-N7-B9-O10 -3°                                        5.92

19
OCc1ncc(N(O)B(O)O)o1 conformer 1, 0.00 kcal/mol
O 2.9025 -1.3112 1.9411
C 1.5497 -1.5249 2.3046
C 0.6209 -0.6240 1.5698
N 0.0168 0.4249 2.0285
C -0.7154 0.9027 0.9507
C -0.4836 0.1127 -0.1252
N -0.8652 0.1413 -1.4432
O -1.6897 -0.9627 -1.8103
B -1.0045 1.3240 -2.2665
O -0.3646 2.4811 -1.9533
O -1.7613 1.2790 -3.3872
O 0.3844 -0.8775 0.2613
H 3.1493 -0.4283 2.2250
H 1.3842 -1.3694 3.3703
H 1.3319 -2.5608 2.0574
H -1.3553 1.7640 1.0191
H -1.0639 -1.6265 -2.1183
H 0.1718 2.4226 -1.1622
H -2.2081 0.4330 -3.4616

19
OCc1ncc(N(O)B(O)O)o1 conformer 2, 1.06 kcal/mol
O -0.9736 3.1882 0.4099
C -1.5006 2.4545 -0.6838
C -1.3568 1.0101 -0.3904
N -2.2569 0.0961 -0.3731
C -1.5751 -1.0909 -0.0957
C -0.2626 -0.7927 0.0470
N 0.8617 -1.5167 0.3659
O 0.5622 -2.8819 0.5194
B 2.2673 -1.1633 0.2643
O 2.6712 0.1102 0.0502
O 3.1984 -2.1370 0.4108
O -0.0885 0.5423 -0.1392
H -0.9676 4.1167 0.1717
H -2.5640 2.6402 -0.8344
H -0.9635 2.6945 -1.6057
H -2.0660 -2.0417 -0.0300
H 0.2760 -2.9670 1.4365
H 1.9498 0.7393 -0.0095
H 2.7887 -3.0008 0.4859

19
OCc1ncc(N(O)B(O)O)o1 conformer 3, 4.17 kcal/mol
O -3.3601 1.5711 -0.7835
C -3.2055 0.5939 0.2336
C -1.7798 0.3812 0.5977
N -1.1545 0.8567 1.6265
C 0.1436 0.3828 1.4933
C 0.2303 -0.3463 0.3584
N 1.2459 -0.9941 -0.3018
O 1.0341 -2.3874 -0.4204
B 2.5444 -0.4804 -0.5972
O 3.4279 -1.3285 -1.1983
O 2.7727 0.8293 -0.2714
O -1.0068 -0.3525 -0.2356
H -3.0226 2.4022 -0.4425
H -3.7411 0.8691 1.1420
H -3.6282 -0.3243 -0.1661
H 0.9188 0.6062 2.2019
H 0.6773 -2.5003 -1.3067
H 4.2933 -0.9547 -1.3554
H 3.6103 1.1759 -0.5747

19
OCc1ncc(N(O)B(O)O)o1 conformer 4, 4.74 kcal/mol
O 3.2570 -1.0584 -1.0804
C 2.7319 -1.7032 0.0630
C 1.5327 -1.0091 0.6086
N 1.2962 -0.6488 1.8275
C 0.0183 -0.1086 1.7790
C -0.4428 -0.1557 0.5105
N -1.5968 0.2749 -0.0986
O -2.4077 -0.7828 -0.5805
B -1.8396 1.5886 -0.6065
O -0.8832 2.5249 -0.3253
O -3.0047 1.7966 -1.2840
O 0.5359 -0.7441 -0.2639
H 2.5664 -1.0252 -1.7461
H 2.4779 -2.7445 -0.1555
H 3.5014 -1.6887 0.8280
H -0.4723 0.2939 2.6461
H -3.0668 -0.9080 0.1095
H -1.0860 3.4119 -0.6171
H -3.1179 2.6864 -1.6143